**Electron affinities of radicals (calculated, gas phase, 298.15 K, from a machine-learned potential, ±0.5 kcal/mol)**

{"radical": "[O]Nc1cccc(B(O)O)c1", "anion": "[O-]Nc1cccc(B(O)O)c1", "electron_affinity_kcal_per_mol": 22.9}
{"radical": "O[N]c1cccc(B(O)O)c1", "anion": "O[N-]c1cccc(B(O)O)c1", "electron_affinity_kcal_per_mol": 29.1}
{"radical": "CCc1cc([NH])[nH]n1", "anion": "CCc1cc([NH-])[nH]n1", "electron_affinity_kcal_per_mol": 36.5}
{"radical": "CSc1cccc([NH])c1C(C)C", "anion": "CSc1cccc([NH-])c1C(C)C", "electron_affinity_kcal_per_mol": 43.8}
{"radical": "C=CC=CC=C[CH]C#N", "anion": "C=CC=CC=C[CH-]C#N", "electron_affinity_kcal_per_mol": 46.5}
{"radical": "CCC1=N[N]C(N)=C1", "anion": "CCc1cc(N)[n-]n1", "electron_affinity_kcal_per_mol": 49.5}
{"radical": "CCc1nc(C([NH])=O)cs1", "anion": "CCc1nc(C([NH-])=O)cs1", "electron_affinity_kcal_per_mol": 68.6}
{"radical": "[O]B(O)c1cccc(NO)c1", "anion": "[O-]B(O)c1cccc(NO)c1", "electron_affinity_kcal_per_mol": 77.6}